**Computed enthalpies of isomers (gas phase, 298.15 K)**

C10H11NOS (±1 kJ/mol):

isomer	enthalpy above the lowest of these (kJ/mol)
C=C(/C=C\NC(C)=O)c1cccs1	0
C=C(/C=C/NC(C)=O)c1cccs1	3

C12H15NO3S (±3 kJ/mol):

isomer	enthalpy above the lowest of these (kJ/mol)
CS(=O)(=O)CC(=O)Nc1cccc(C2CC2)c1	0
CS(=O)(=O)c1cccc(NC(=O)CC2CC2)c1	12
CO[C@@H]1C[C@@]1(NC(C)=O)C(=O)c1cc(C)cs1	44
CC(=O)CNS(=O)(=O)c1cccc(C2CC2)c1	53
CC(=O)c1cccc(S(=O)(=O)NCC2CC2)c1	54
O=S(=O)(N[C@@]12CCOC[C@@H]1C2)c1ccccc1	89

C13H19NO4 (±3 kJ/mol):

isomer	enthalpy above the lowest of these (kJ/mol)
Cc1ncc(O[C@@H]2CCC[C@H]3OCO[C@H]3CC2)o1	0
CC(C)(C)[C@@H](O)[C@H](O)Cc1ccc([N+](=O)[O-])cc1	119

C9H8ClNO2 (±1 kJ/mol):

isomer	enthalpy above the lowest of these (kJ/mol)
O=C1OC[C@@H](c2ccncc2)[C@@H]1Cl	0
O=C1OC[C@@H](c2ccncc2)[C@H]1Cl	5

C15H17N (±3 kJ/mol):

isomer	enthalpy above the lowest of these (kJ/mol)
N#Cc1ccc([C@@H]2C[C@H]3CCC[C@@H]2C3)cc1	0
CC(C)/C(=C/c1ccc(C#N)cc1)C1CC1	144

C10H20N4 (±1 kJ/mol):

isomer	enthalpy above the lowest of these (kJ/mol)
CN1CCC[C@@H]2NCN[C@H]3NCC[C@]321	0
CN1CCC[C@@H]2NCN[C@@H]3NCC[C@@]321	19
CN1CCC[C@@H]2NCN[C@@H]3NCC[C@]321	24
CN1CCC[C@@H]2NCN[C@H]3NCC[C@@]321	109

C16H14O2 (±1.2 kJ/mol):

isomer	enthalpy above the lowest of these (kJ/mol)
CC(=O)/C=C/c1cccc(Oc2ccccc2)c1	0
CC(=O)/C=C\c1cccc(Oc2ccccc2)c1	19

C9H10FNO (±0.9 kJ/mol):

isomer	enthalpy above the lowest of these (kJ/mol)
FC[C@@H]1C[N@@]1Oc1ccccc1	0
FC[C@@H]1C[N@]1Oc1ccccc1	7